Calculated conformers (isolated molecules, atoms numbered as in the SMILES, hydrogens last, machine-learned potential, ±0.1 kcal/mol):

**COC(=O)[C@H]1C[C@@H](Cl)CC[C@H]1C(C)=O**

conformer,shape,relative energy (kcal/mol)
1,C1-O2-C3-O4 1°; O2-C3-C5-C6 43°; C10-C11-C12-C13 -94°; C3 on C5 equatorial; Cl8 on C7 equatorial; C12 on C11 axial,0.00
2,C1-O2-C3-O4 -3°; O2-C3-C5-C6 -159°; C10-C11-C12-C13 -77°; C3 on C5 equatorial; Cl8 on C7 equatorial; C12 on C11 axial,0.89
3,C1-O2-C3-O4 5°; O2-C3-C5-C6 51°; C10-C11-C12-C13 168°; C3 on C5 axial; Cl8 on C7 axial; C12 on C11 equatorial,1.51

**COC(=O)[C@H]1C[C@H](F)CC[C@H]1Cl**

conformer,shape,relative energy (kcal/mol)
1,C1-O2-C3-O4 -2°; O2-C3-C5-C6 -180°; C3 on C5 equatorial; F8 on C7 axial; Cl12 on C11 axial,0.00
2,C1-O2-C3-O4 -2°; O2-C3-C5-C6 120°; C3 on C5 axial; F8 on C7 equatorial; Cl12 on C11 equatorial,2.51
3,C1-O2-C3-O4 2°; O2-C3-C5-C6 -76°; C3 on C5 axial; F8 on C7 equatorial; Cl12 on C11 equatorial,4.24
4,C1-O2-C3-O4 -3°; O2-C3-C5-C6 129°,6.97
5,C1-O2-C3-O4 -4°; O2-C3-C5-C6 175°,6.98

**COC(=O)[C@H]1C[C@H](F)CC[C@@H]1Cl**

conformer,shape,relative energy (kcal/mol)
1,C1-O2-C3-O4 -1°; O2-C3-C5-C6 112°; C3 on C5 equatorial; F8 on C7 axial; Cl12 on C11 equatorial,0.00
2,C1-O2-C3-O4 2°; O2-C3-C5-C6 -77°; C3 on C5 equatorial; F8 on C7 axial; Cl12 on C11 equatorial,0.90
3,C1-O2-C3-O4 -1°; O2-C3-C5-C6 52°; C3 on C5 axial; F8 on C7 equatorial; Cl12 on C11 axial,1.14
4,C1-O2-C3-O4 1°; O2-C3-C5-C6 -177°; C3 on C5 axial; F8 on C7 equatorial; Cl12 on C11 axial,1.53

**COC(=O)[C@H]1C[C@@H](F)CC[C@H]1Cl**

conformer,shape,relative energy (kcal/mol)
1,C1-O2-C3-O4 -2°; O2-C3-C5-C6 -179°; C3 on C5 equatorial; F8 on C7 equatorial; Cl12 on C11 axial,0.00
2,C1-O2-C3-O4 3°; O2-C3-C5-C6 65°; C3 on C5 axial; F8 on C7 axial; Cl12 on C11 equatorial,2.69
3,C1-O2-C3-O4 -2°; O2-C3-C5-C6 -114°; C3 on C5 axial; F8 on C7 axial; Cl12 on C11 equatorial,3.26
4,C1-O2-C3-O4 -4°; O2-C3-C5-C6 177°,6.05